## Calculated conformers (isolated molecules, atoms numbered as in the SMILES, hydrogens last, from a machine-learned potential, ±0.1 kcal/mol)

### COC[C@@H]1C=CCC[C@@H]1OC(C)=O

conformer	shape	energy above the lowest (kcal/mol)
1	C1-O2-C3-C4 -178°; O2-C3-C4-C5 -177°; C8-C9-O10-C11 83°; C9-O10-C11-C12 178°	0.00
2	C1-O2-C3-C4 75°; O2-C3-C4-C5 -159°; C8-C9-O10-C11 169°; C9-O10-C11-C12 174°	0.40
3	C1-O2-C3-C4 177°; O2-C3-C4-C5 -69°; C8-C9-O10-C11 83°; C9-O10-C11-C12 -180°	0.43
4	C1-O2-C3-C4 174°; O2-C3-C4-C5 56°; C8-C9-O10-C11 151°; C9-O10-C11-C12 173°	0.51
5	C1-O2-C3-C4 177°; O2-C3-C4-C5 -64°; C8-C9-O10-C11 138°; C9-O10-C11-C12 179°	0.82

### COC[C@@H]1C=CCC[C@H]1OC(C)=O

conformer	shape	energy above the lowest (kcal/mol)
1	C1-O2-C3-C4 -169°; O2-C3-C4-C5 -162°; C8-C9-O10-C11 -144°; C9-O10-C11-C12 -172°	0.00
2	C1-O2-C3-C4 178°; O2-C3-C4-C5 -65°; C8-C9-O10-C11 -82°; C9-O10-C11-C12 179°	0.20
3	C1-O2-C3-C4 179°; O2-C3-C4-C5 62°; C8-C9-O10-C11 -82°; C9-O10-C11-C12 180°	0.40
4	C1-O2-C3-C4 -179°; O2-C3-C4-C5 -171°; C8-C9-O10-C11 -81°; C9-O10-C11-C12 -180°	0.84
5	C1-O2-C3-C4 -179°; O2-C3-C4-C5 68°; C8-C9-O10-C11 -160°; C9-O10-C11-C12 180°	0.92